Effects of one substituent (computed, isolated molecules, 298.15 K, ±0.02 eV)

Bond dissociation enthalpy:

substituent: molecule; product; bond dissociation enthalpy (eV)
- H: OCCCO; [CH2]O + [CH2]CO; 3.826
- hydroxy: glycerol (OCC(O)CO); [CH2]O + O[CH]CO; 3.684
- carboxymethyl: O=C(O)CC(CO)CO; O=C(O)C[CH]CO + [CH2]O; 3.793
- nitro: O=[N+]([O-])C(CO)CO; O=[N+]([O-])[CH]CO + [CH2]O; 3.771
- methoxy: COC(CO)CO; CO[CH]CO + [CH2]O; 3.647
- propynyl: CC#CC(CO)CO; CC#C[CH]CO + [CH2]O; 3.334
- cyclopropyl: OCC(CO)C1CC1; [CH2]O + OC[CH]C1CC1; 3.684
- chloro: OCC(Cl)CO; [CH2]O + OC[CH]Cl; 3.784
- mercapto: OCC(S)CO; [CH2]O + OC[CH]S; 3.584
- silyl: OCC([SiH3])CO; [CH2]O + OC[CH][SiH3]; 3.617
- tert-butyl: CC(C)(C)C(CO)CO; CC(C)(C)[CH]CO + [CH2]O; 3.683
- 4-pyridyl: OCC(CO)c1ccncc1; [CH2]O + OC[CH]c1ccncc1; 3.337
- 4-methylphenyl: Cc1ccc(C(CO)CO)cc1; Cc1ccc([CH]CO)cc1 + [CH2]O; 3.300
- 2-furyl: OCC(CO)c1ccco1; [CH2]O + OC[CH]c1ccco1; 3.198
- 4-cyanophenyl: N#Cc1ccc(C(CO)CO)cc1; N#Cc1ccc([CH]CO)cc1 + [CH2]O; 3.286
- methylsulfonyl: CS(=O)(=O)C(CO)CO; CS(=O)(=O)[CH]CO + [CH2]O; 3.841
- 2-oxopropyl: CC(=O)CC(CO)CO; CC(=O)C[CH]CO + [CH2]O; 3.815
- fluoro: OCC(F)CO; [CH2]O + OC[CH]F; 3.884
- 2-thienyl: OCC(CO)c1cccs1; [CH2]O + OC[CH]c1cccs1; 3.172
- benzyl: OCC(CO)Cc1ccccc1; [CH2]O + OC[CH]Cc1ccccc1; 3.799
- propargyl: C#CCC(CO)CO; C#CC[CH]CO + [CH2]O; 3.842
- ethyl: CCC(CO)CO; CC[CH]CO + [CH2]O; 3.768
- 4-chlorophenyl: OCC(CO)c1ccc(Cl)cc1; [CH2]O + OC[CH]c1ccc(Cl)cc1; 3.292
- dihydroxyboryl: OCC(CO)B(O)O; [CH2]O + OC[CH]B(O)O; 3.509
- cyano: N#CC(CO)CO; N#C[CH]CO + [CH2]O; 3.499

- carbamoyl: CSCNC(=O)c1cccc(C(N)=O)c1; [CH2]SC + [NH]C(=O)c1cccc(C(N)=O)c1; 3.821
- bromo: CSCNC(=O)c1cccc(Br)c1; [CH2]SC + [NH]C(=O)c1cccc(Br)c1; 3.819
- trifluoromethyl: CSCNC(=O)c1cccc(C(F)(F)F)c1; [CH2]SC + [NH]C(=O)c1cccc(C(F)(F)F)c1; 3.825
- methylsulfonyl: CSCNC(=O)c1cccc(S(C)(=O)=O)c1; [CH2]SC + CS(=O)(=O)c1cccc(C([NH])=O)c1; 3.847
- chloro: CSCNC(=O)c1cccc(Cl)c1; [CH2]SC + [NH]C(=O)c1cccc(Cl)c1; 3.817
- tert-butyl: CSCNC(=O)c1cccc(C(C)(C)C)c1; [CH2]SC + CC(C)(C)c1cccc(C([NH])=O)c1; 3.808
- ethyl: CCc1cccc(C(=O)NCSC)c1; CCc1cccc(C([NH])=O)c1 + [CH2]SC; 3.809
- formyl: CSCNC(=O)c1cccc(C=O)c1; [CH2]SC + [NH]C(=O)c1cccc(C=O)c1; 3.831
- cyano: CSCNC(=O)c1cccc(C#N)c1; [CH2]SC + N#Cc1cccc(C([NH])=O)c1; 3.827
- methoxy: COc1cccc(C(=O)NCSC)c1; COc1cccc(C([NH])=O)c1 + [CH2]SC; 3.815
- hydroxy: CSCNC(=O)c1cccc(O)c1; [CH2]SC + [NH]C(=O)c1cccc(O)c1; 3.817
- methylthio: CSCNC(=O)c1cccc(SC)c1; [CH2]SC + CSc1cccc(C([NH])=O)c1; 3.815
- nitro: CSCNC(=O)c1cccc([N+](=O)[O-])c1; [CH2]SC + [NH]C(=O)c1cccc([N+](=O)[O-])c1; 3.842
- H: CSCNC(=O)c1ccccc1; [CH2]SC + [NH]C(=O)c1ccccc1; 3.807
- dimethylamino: CSCNC(=O)c1cccc(N(C)C)c1; [CH2]SC + CN(C)c1cccc(C([NH])=O)c1; 3.812
- cyclopropyl: CSCNC(=O)c1cccc(C2CC2)c1; [CH2]SC + [NH]C(=O)c1cccc(C2CC2)c1; 3.820
- ethynyl: C#Cc1cccc(C(=O)NCSC)c1; C#Cc1cccc(C([NH])=O)c1 + [CH2]SC; 3.815
- vinyl: C=Cc1cccc(C(=O)NCSC)c1; C=Cc1cccc(C([NH])=O)c1 + [CH2]SC; 3.812
- acetyl: CSCNC(=O)c1cccc(C(C)=O)c1; [CH2]SC + CC(=O)c1cccc(C([NH])=O)c1; 3.823
- amino: CSCNC(=O)c1cccc(N)c1; [CH2]SC + [NH]C(=O)c1cccc(N)c1; 3.813
- acetoxy: CSCNC(=O)c1cccc(OC(C)=O)c1; [CH2]SC + CC(=O)Oc1cccc(C([NH])=O)c1; 3.836
- aminomethyl: CSCNC(=O)c1cccc(CN)c1; [CH2]SC + [NH]C(=O)c1cccc(CN)c1; 3.812
- carboxy: CSCNC(=O)c1cccc(C(=O)O)c1; [CH2]SC + [NH]C(=O)c1cccc(C(=O)O)c1; 3.836
- isopropyl: CSCNC(=O)c1cccc(C(C)C)c1; [CH2]SC + CC(C)c1cccc(C([NH])=O)c1; 3.806
- mercapto: CSCNC(=O)c1cccc(S)c1; [CH2]SC + [NH]C(=O)c1cccc(S)c1; 3.812
- hydroxymethyl: CSCNC(=O)c1cccc(CO)c1; [CH2]SC + [NH]C(=O)c1cccc(CO)c1; 3.807
- methoxycarbonyl: COC(=O)c1cccc(C(=O)NCSC)c1; COC(=O)c1cccc(C([NH])=O)c1 + [CH2]SC; 3.834
- methyl: CSCNC(=O)c1cccc(C)c1; [CH2]SC + Cc1cccc(C([NH])=O)c1; 3.804
- acetamido: CSCNC(=O)c1cccc(NC(C)=O)c1; [CH2]SC + CC(=O)Nc1cccc(C([NH])=O)c1; 3.821
- fluoro: CSCNC(=O)c1cccc(F)c1; [CH2]SC + [NH]C(=O)c1cccc(F)c1; 3.812
- phenyl: CSCNC(=O)c1cccc(-c2ccccc2)c1; [CH2]SC + [NH]C(=O)c1cccc(-c2ccccc2)c1; 3.814

Proton affinity:

substituent: molecule; product; proton affinity (eV)
- dimethylamino: CN(C)CC(N)CC1CC1; CN(C)CC([NH3+])CC1CC1; 10.147
- ethynyl: C#CCC(N)CC1CC1; C#CCC([NH3+])CC1CC1; 9.779
- hydroxymethyl: NC(CCO)CC1CC1; [NH3+]C(CCO)CC1CC1; 10.048
- nitro: NC(CC1CC1)C[N+](=O)[O-]; [NH3+]C(CC1CC1)C[N+](=O)[O-]; 9.540
- bromo: NC(CBr)CC1CC1; [NH3+]C(CBr)CC1CC1; 9.649
- methylsulfonyl: CS(=O)(=O)CC(N)CC1CC1; CS(=O)(=O)CC([NH3+])CC1CC1; 9.824
- formyl: NC(CC=O)CC1CC1; [NH3+]C(CC=O)CC1CC1; 9.860
- aminomethyl: NCCC(N)CC1CC1; NCCC([NH3+])CC1CC1; 10.389
- isopropyl: CC(C)CC(N)CC1CC1; CC(C)CC([NH3+])CC1CC1; 9.876
- carboxy: NC(CC(=O)O)CC1CC1; [NH3+]C(CC(=O)O)CC1CC1; 9.887
- acetyl: CC(=O)CC(N)CC1CC1; CC(=O)CC([NH3+])CC1CC1; 10.026
- amino: NCC(N)CC1CC1; NCC([NH3+])CC1CC1; 10.072
- carbamoyl: NC(=O)CC(N)CC1CC1; NC(=O)CC([NH3+])CC1CC1; 10.168
- H: CC(N)CC1CC1; CC([NH3+])CC1CC1; 9.765
- ethyl: CCCC(N)CC1CC1; CCCC([NH3+])CC1CC1; 9.853
- methylthio: CSCC(N)CC1CC1; CSCC([NH3+])CC1CC1; 9.829
- fluoro: NC(CF)CC1CC1; [NH3+]C(CF)CC1CC1; 9.607
- methoxycarbonyl: COC(=O)CC(N)CC1CC1; COC(=O)CC([NH3+])CC1CC1; 10.054
- cyano: N#CCC(N)CC1CC1; N#CCC([NH3+])CC1CC1; 9.414
- vinyl: C=CCC(N)CC1CC1; C=CCC([NH3+])CC1CC1; 9.896
- phenyl: NC(Cc1ccccc1)CC1CC1; [NH3+]C(Cc1ccccc1)CC1CC1; 9.933
- acetoxy: CC(=O)OCC(N)CC1CC1; CC(=O)OCC([NH3+])CC1CC1; 9.995
- tert-butyl: CC(C)(C)CC(N)CC1CC1; CC(C)(C)CC([NH3+])CC1CC1; 9.936
- cyclopropyl: NC(CC1CC1)CC1CC1; [NH3+]C(CC1CC1)CC1CC1; 9.930
- chloro: NC(CCl)CC1CC1; [NH3+]C(CCl)CC1CC1; 9.619
- trifluoromethyl: NC(CC1CC1)CC(F)(F)F; [NH3+]C(CC1CC1)CC(F)(F)F; 9.527
- benzyl: NC(CCc1ccccc1)CC1CC1; [NH3+]C(CCc1ccccc1)CC1CC1; 10.099
- methyl: CCC(N)CC1CC1; CCC([NH3+])CC1CC1; 9.822
- mercapto: NC(CS)CC1CC1; [NH3+]C(CS)CC1CC1; 9.713
- acetamido: CC(=O)NCC(N)CC1CC1; CC(=O)NCC([NH3+])CC1CC1; 10.286
- hydroxy: NC(CO)CC1CC1; [NH3+]C(CO)CC1CC1; 9.855
- methoxy: COCC(N)CC1CC1; COCC([NH3+])CC1CC1; 9.958